**Conformers, computed (isolated molecules, atoms numbered as in the SMILES, hydrogens last, ±0.1 kcal/mol)**

**NC(=O)/C(=C\Br)C1CC1**

conformer,shape,ΔE (kcal/mol)
1,H10-N1-C2-O3 166°; N1-C2-C4-C5 51°; C2-C4-C7-C8 158°,0.00
2,H10-N1-C2-O3 -8°; N1-C2-C4-C5 -156°; C2-C4-C7-C8 -86°,1.54

**CN(C)[C@@]1(S[C@@H]2CCCNc3nccnc32)CCCCN1**

conformer,shape,ΔE (kcal/mol)
1,C1-N2-C4-S5 -163°; N2-C4-S5-C6 62°; C4-S5-C6-C7 -132°; N2 on C4 equatorial; S5 on C4 axial,0.00
2,C1-N2-C4-S5 -69°; N2-C4-S5-C6 -68°; C4-S5-C6-C7 -168°; N2 on C4 equatorial; S5 on C4 axial,1.79
3,C1-N2-C4-S5 -57°; N2-C4-S5-C6 -56°; C4-S5-C6-C7 -99°,2.34
4,C1-N2-C4-S5 163°; N2-C4-S5-C6 -54°; C4-S5-C6-C7 -100°; N2 on C4 equatorial; S5 on C4 axial,4.08

**CN(C)[C@@]1(S[C@H]2CCCNc3nccnc32)CCCCN1**

conformer,shape,ΔE (kcal/mol)
1,C1-N2-C4-S5 -38°; N2-C4-S5-C6 -66°; C4-S5-C6-C7 145°; N2 on C4 equatorial; S5 on C4 axial; hydrogen bond N21-H···N15 2.23 Å,0.00
2,C1-N2-C4-S5 -63°; N2-C4-S5-C6 -52°; C4-S5-C6-C7 134°; N2 on C4 equatorial; S5 on C4 axial; hydrogen bond N21-H···N15 2.20 Å,0.77
3,C1-N2-C4-S5 -56°; N2-C4-S5-C6 -57°; C4-S5-C6-C7 135°; hydrogen bond N21-H···N15 2.21 Å,1.05
4,C1-N2-C4-S5 56°; N2-C4-S5-C6 140°; C4-S5-C6-C7 -72°; N2 on C4 axial; S5 on C4 equatorial; hydrogen bond N21-H···N15 2.21 Å,5.52
5,C1-N2-C4-S5 64°; N2-C4-S5-C6 69°; C4-S5-C6-C7 176°,5.85